Conformers (computed, gas phase, atoms numbered as in the SMILES, hydrogens last, machine-learned potential, ±0.004 eV):

**CC(=O)SCc1ccc(C)cc1**

conformer	shape	ΔE (eV)
1	C1-C2-S4-C5 180°; C2-S4-C5-C6 92°; S4-C5-C6-C7 -90°	0.000
2	C1-C2-S4-C5 -174°; C2-S4-C5-C6 84°; S4-C5-C6-C7 77°	0.001
3	C1-C2-S4-C5 -177°; C2-S4-C5-C6 87°; S4-C5-C6-C7 82°	0.009
4	C1-C2-S4-C5 178°; C2-S4-C5-C6 -89°; S4-C5-C6-C7 92°	0.010
5	C1-C2-S4-C5 -178°; C2-S4-C5-C6 176°; S4-C5-C6-C7 -88°	0.040

**CC(=O)C[C@@H]1CC[C@@H](C2CC2)C1**

conformer	shape	ΔE (eV)
1	C1-C2-C4-C5 167°; C2-C4-C5-C6 -68°; C7-C8-C9-C10 -155°	0.000
2	C1-C2-C4-C5 171°; C2-C4-C5-C6 -69°; C7-C8-C9-C10 -85°	0.002
3	C1-C2-C4-C5 -171°; C2-C4-C5-C6 -175°; C7-C8-C9-C10 -84°	0.002
4	C1-C2-C4-C5 -172°; C2-C4-C5-C6 -175°; C7-C8-C9-C10 161°	0.011
5	C1-C2-C4-C5 -179°; C2-C4-C5-C6 65°; C7-C8-C9-C10 -84°	0.021

**CC(=O)C[C@@H]1CC[C@H](C2CC2)C1**

conformer	shape	ΔE (eV)
1	C1-C2-C4-C5 -167°; C2-C4-C5-C6 -175°; C7-C8-C9-C10 158°	0.000
2	C1-C2-C4-C5 171°; C2-C4-C5-C6 -68°; C7-C8-C9-C10 159°	0.002
3	C1-C2-C4-C5 177°; C2-C4-C5-C6 59°; C7-C8-C9-C10 87°	0.025
4	C1-C2-C4-C5 172°; C2-C4-C5-C6 -69°; C7-C8-C9-C10 38°	0.026
5	C1-C2-C4-C5 -174°; C2-C4-C5-C6 -173°; C7-C8-C9-C10 -150°	0.033

**C=C[C@H](C[C@H](C=C)C(=C)C)N(C)C**

conformer	shape	ΔE (eV)
1	C1-C2-C3-C4 -112°; C2-C3-C4-C5 63°; C3-C4-C5-C6 -176°; C4-C5-C6-C7 -3°; C4-C5-C8-C9 -128°	0.000
2	C1-C2-C3-C4 -124°; C2-C3-C4-C5 180°; C3-C4-C5-C6 -66°; C4-C5-C6-C7 114°; C4-C5-C8-C9 -120°	0.007
3	C1-C2-C3-C4 -102°; C2-C3-C4-C5 -74°; C3-C4-C5-C6 -165°; C4-C5-C6-C7 -10°; C4-C5-C8-C9 -128°	0.044
4	C1-C2-C3-C4 5°; C2-C3-C4-C5 75°; C3-C4-C5-C6 -169°; C4-C5-C6-C7 121°; C4-C5-C8-C9 26°	0.052
5	C1-C2-C3-C4 18°; C2-C3-C4-C5 71°; C3-C4-C5-C6 -177°; C4-C5-C6-C7 -141°; C4-C5-C8-C9 -128°	0.076

**COc1ccc([C@@](N)(C#N)Cc2ccco2)cc1**

conformer	shape	ΔE (eV)
1	C1-O2-C3-C4 -179°; C5-C6-C7-N8 42°; C6-C7-N8-H24 -174°; C6-C7-C11-C12 -177°; C7-C11-C12-C13 101°	0.000
2	C1-O2-C3-C4 0°; C5-C6-C7-N8 -144°; C6-C7-N8-H24 59°; C6-C7-C11-C12 -55°; C7-C11-C12-C13 -83°	0.006
3	C1-O2-C3-C4 0°; C5-C6-C7-N8 38°; C6-C7-N8-H24 66°; C6-C7-C11-C12 -173°; C7-C11-C12-C13 106°	0.007
4	C1-O2-C3-C4 0°; C5-C6-C7-N8 42°; C6-C7-N8-H24 177°; C6-C7-C11-C12 -61°; C7-C11-C12-C13 87°	0.038
5	C1-O2-C3-C4 179°; C5-C6-C7-N8 -156°; C6-C7-N8-H24 65°; C6-C7-C11-C12 65°; C7-C11-C12-C13 -88°	0.050

**CO[C@@](O)(CCC(=O)O)[Si](C)(C)C**

conformer	shape	ΔE (eV)
1	C1-O2-C3-O4 -46°; O2-C3-O4-H17 87°; O2-C3-C5-C6 -167°; C3-C5-C6-C7 84°; C5-C6-C7-O8 -12°; hydrogen bond O4-H···O8 1.95 Å	0.000
2	C1-O2-C3-O4 -60°; O2-C3-O4-H17 -63°; O2-C3-C5-C6 57°; C3-C5-C6-C7 -174°; C5-C6-C7-O8 -104°	0.016
3	C1-O2-C3-O4 -60°; O2-C3-O4-H17 -63°; O2-C3-C5-C6 56°; C3-C5-C6-C7 -172°; C5-C6-C7-O8 94°	0.018
4	C1-O2-C3-O4 64°; O2-C3-O4-H17 64°; O2-C3-C5-C6 64°; C3-C5-C6-C7 -65°; C5-C6-C7-O8 123°	0.036
5	C1-O2-C3-O4 -65°; O2-C3-O4-H17 -60°; O2-C3-C5-C6 174°; C3-C5-C6-C7 171°; C5-C6-C7-O8 -5°	0.038